Calculated tautomeric equilibria (isolated molecules, 298.15 K, machine-learned potential, ±2 kJ/mol):

tautomer A: tautomer B; ΔH (A to B) (kJ/mol); ΔG (A to B) (kJ/mol)
- C=CCOC(=O)NCBr: C=CCOC(O)=NCBr; 74.3; 74.7
- C=CCOC(=O)NCC(=O)O: C=CCOC(O)=NCC(=O)O; 76.1; 77.8
- C=CCOC(=O)NCC(=O)O: C=CCOC(=O)NC=C(O)O; 84.2; 89.2
- C=CCOC(=O)NCC(=O)O: C=CCOC(O)=NC=C(O)O; 157.6; 158.3
- C=CCOC(=O)NCC(=O)OC: C=CCOC(=O)NC=C(O)OC; 96.1; 95.8
- C=CCOC(=O)NCC(=O)OC: C=CCOC(O)=NCC(=O)OC; 78.2; 80.1
- C=CCOC(=O)NCC(=O)OC: C=CCOC(O)=NC=C(O)OC; 169.4; 167.9
- C=CCOC(=O)NCC(C)=O: C=CCOC(O)=NCC(=C)O; 128.3; 132.9
- C=CCOC(=O)NCC(C)=O: C=CCOC(=O)NCC(=C)O; 45.4; 52.6
- C=CCOC(=O)NCC(C)=O: C=CCOC(O)=NCC(C)=O; 80.9; 88.1
- C=CCOC(=O)NCC(C)=O: C=CCOC(=O)NC=C(C)O; 30.4; 37.4
- C=CCOC(=O)NCC(C)C: C=CCOC(O)=NCC(C)C; 79.6; 81.7
- C=CCOC(=O)NCC(F)(F)F: C=CCOC(O)=NCC(F)(F)F; 75.1; 76.1